# Vibrations (computed, gas phase, harmonic)

## CO[C@@H]1C(=O)NC(=O)[C@H]1N, C5H8N2O3

Vibrational wavenumbers, cm⁻¹: 58, 115, 137, 172, 212, 219, 281, 292, 359, 393, 486, 526, 625, 639, 659, 682, 741, 864, 897, 932, 1025, 1078, 1142, 1176, 1188, 1194, 1210, 1241, 1273, 1331, 1348, 1372, 1405, 1419, 1483, 1499, 1526, 1650, 1810, 1854, 2984, 3002, 3019, 3108, 3158, 3507, 3599, 3616
Zero-point energy: 3.875 eV
Entropy at 298.15 K (vibrations below 60 cm^-1 counted as 60): 403.4 J/(mol K)
Rotational constants (GHz): 2.138, 1.144, 0.778

## CO[C@@H]1C(=O)NC(=O)[C@@H]1N(C)C, C7H12N2O3

Vibrational wavenumbers, cm⁻¹: 43, 92, 107, 138, 164, 182, 186, 228, 247, 265, 314, 334, 372, 378, 425, 516, 547, 620, 642, 687, 758, 776, 838, 895, 941, 988, 1058, 1071, 1120, 1125, 1167, 1190, 1193, 1196, 1221, 1232, 1278, 1301, 1332, 1349, 1370, 1382, 1411, 1443, 1473, 1483, 1494, 1499, 1512, 1516, 1522, 1530, 1799, 1840, 2992, 3001, 3021, 3034, 3055, 3081, 3094, 3099, 3120, 3154, 3168, 3612
Zero-point energy: 5.407 eV
Entropy at 298.15 K (vibrations below 60 cm^-1 counted as 60): 452.6 J/(mol K)
Rotational constants (GHz): 1.372, 0.813, 0.599

## CO[C@@H]1C(=O)NC(=O)[C@H]1NC(C)=O, C7H10N2O4

Vibrational wavenumbers, cm⁻¹: 35, 43, 80, 94, 110, 137, 151, 179, 243, 283, 304, 322, 372, 410, 420, 490, 534, 615, 628, 643, 650, 672, 719, 772, 874, 939, 959, 1012, 1035, 1062, 1094, 1162, 1174, 1189, 1202, 1218, 1268, 1288, 1290, 1349, 1365, 1380, 1406, 1421, 1480, 1481, 1494, 1497, 1526, 1546, 1745, 1809, 1854, 3019, 3048, 3060, 3091, 3108, 3143, 3156, 3157, 3617, 3670
Zero-point energy: 4.903 eV
Entropy at 298.15 K (vibrations below 60 cm^-1 counted as 60): 476.7 J/(mol K)
Rotational constants (GHz): 1.186, 0.639, 0.504

## CO[C@@H]1C(=O)NC(=O)[C@H]1OC(C)=O, C7H9NO5

Vibrational wavenumbers, cm⁻¹: 33, 56, 82, 106, 122, 144, 153, 179, 243, 282, 293, 322, 371, 416, 499, 532, 604, 623, 644, 652, 671, 718, 768, 863, 923, 949, 1013, 1034, 1075, 1099, 1141, 1172, 1188, 1204, 1228, 1270, 1279, 1299, 1352, 1371, 1382, 1410, 1418, 1480, 1481, 1487, 1497, 1526, 1800, 1813, 1858, 3019, 3047, 3069, 3106, 3109, 3146, 3159, 3186, 3616
Zero-point energy: 4.561 eV
Entropy at 298.15 K (vibrations below 60 cm^-1 counted as 60): 470.6 J/(mol K)
Rotational constants (GHz): 1.192, 0.658, 0.513